# Computed conformers (gas phase, atoms numbered as in the SMILES, hydrogens last, machine-learned potential, ±0.004 eV)

## CNc1ccc([C@H](O)[C@]23CCCC[C@@H]2NCC3)cc1

| conformer | shape | relative energy (eV) |
| --- | --- | --- |
| 1 | C1-N2-C3-C4 18°; C5-C6-C7-O8 -148°; C6-C7-O8-H27 -156°; C6-C7-C9-C10 -63°; C7 on C9 axial; C17 on C9 equatorial; N15 on C14 equatorial; hydrogen bond O8-H···N15 1.82 Å | 0.000 |
| 2 | C1-N2-C3-C4 19°; C5-C6-C7-O8 31°; C6-C7-O8-H27 -157°; C6-C7-C9-C10 -63°; C7 on C9 axial; C17 on C9 equatorial; N15 on C14 equatorial; hydrogen bond O8-H···N15 1.83 Å | 0.006 |
| 3 | C1-N2-C3-C4 166°; C5-C6-C7-O8 35°; C6-C7-O8-H27 47°; C6-C7-C9-C10 -62°; C7 on C9 axial; C17 on C9 equatorial; N15 on C14 equatorial; hydrogen bond N15-H···O8 2.14 Å | 0.154 |
| 4 | C1-N2-C3-C4 -17°; C5-C6-C7-O8 35°; C6-C7-O8-H27 47°; C6-C7-C9-C10 -62°; C7 on C9 axial; C17 on C9 equatorial; N15 on C14 equatorial; hydrogen bond N15-H···O8 2.14 Å | 0.156 |

## CNc1ccc([C@H](O)[C@@]23CCCC[C@@H]2NCC3)cc1

| conformer | shape | relative energy (eV) |
| --- | --- | --- |
| 1 | C1-N2-C3-C4 -17°; C5-C6-C7-O8 -140°; C6-C7-O8-H27 -91°; C6-C7-C9-C10 -63°; C7 on C9 equatorial; C17 on C9 axial; N15 on C14 equatorial; hydrogen bond O8-H···N15 1.88 Å | 0.000 |
| 2 | C1-N2-C3-C4 163°; C5-C6-C7-O8 -142°; C6-C7-O8-H27 -103°; C6-C7-C9-C10 -55°; hydrogen bond O8-H···N15 1.87 Å | 0.142 |
| 3 | C1-N2-C3-C4 -20°; C5-C6-C7-O8 -142°; C6-C7-O8-H27 -106°; C6-C7-C9-C10 -54°; hydrogen bond O8-H···N15 1.87 Å | 0.145 |
| 4 | C1-N2-C3-C4 163°; C5-C6-C7-O8 -143°; C6-C7-O8-H27 161°; C6-C7-C9-C10 59°; C7 on C9 equatorial; C17 on C9 axial; N15 on C14 equatorial | 0.146 |
| 5 | C1-N2-C3-C4 165°; C5-C6-C7-O8 -144°; C6-C7-O8-H27 48°; C6-C7-C9-C10 -62° | 0.177 |

## CNc1ccc([C@H](OC[C@H]2O[C@H]2O)C(F)(F)F)nn1

| conformer | shape | relative energy (eV) |
| --- | --- | --- |
| 1 | C1-N2-C3-C4 -171°; C5-C6-C7-O8 68°; C6-C7-O8-C9 72°; C7-O8-C9-C10 66°; O8-C9-C10-O11 -178°; hydrogen bond O13-H···N18 1.89 Å | 0.000 |
| 2 | C1-N2-C3-C4 -171°; C5-C6-C7-O8 41°; C6-C7-O8-C9 90°; C7-O8-C9-C10 85°; O8-C9-C10-O11 -169° | 0.141 |
| 3 | C1-N2-C3-C4 171°; C5-C6-C7-O8 47°; C6-C7-O8-C9 73°; C7-O8-C9-C10 -180°; O8-C9-C10-O11 -173° | 0.163 |
| 4 | C1-N2-C3-C4 -14°; C5-C6-C7-O8 47°; C6-C7-O8-C9 73°; C7-O8-C9-C10 -180°; O8-C9-C10-O11 -173° | 0.168 |
| 5 | C1-N2-C3-C4 171°; C5-C6-C7-O8 -48°; C6-C7-O8-C9 -57°; C7-O8-C9-C10 144°; O8-C9-C10-O11 -49°; hydrogen bond O13-H···O8 1.86 Å | 0.180 |